Reaction enthalpies from bond strengths (calculated, gas phase, 298.15 K, bond dissociation enthalpies in kJ/mol, ±2 kJ/mol)

C=Cc1ccccc1C(=O)OC + hydrogen, [H][H] → methoxycarbonylbenzene, COC(=O)c1ccccc1 + ethylene, C=C
Broken: C-C in C=Cc1ccccc1C(=O)OC 475.1, H-H in hydrogen, [H][H] 435.4
Formed: C-H in methoxycarbonylbenzene, COC(=O)c1ccccc1 475.6, C-H in ethylene, C=C 462.1
ΔH = 910.5 - 937.7 = -27.2 kJ/mol

C=Cc1ccccc1C=C + hydrogen peroxide, OO → C=Cc1ccccc1C(=C)O + water, O
Broken: C-H in C=Cc1ccccc1C=C 423.0, O-O in hydrogen peroxide, OO 209.5
Formed: C-O in C=Cc1ccccc1C(=C)O 420.7, H-O in water, O 496.4
ΔH = 632.5 - 917.1 = -284.6 kJ/mol

C=Cc1ccccc1C=O + hydrogen bromide, Br → O=Cc1ccccc1Br + ethylene, C=C
Broken: C-C in C=Cc1ccccc1C=O 477.7, Br-H in hydrogen bromide, Br 364.7
Formed: C-Br in O=Cc1ccccc1Br 337.3, C-H in ethylene, C=C 462.1
ΔH = 842.4 - 799.4 = 43.0 kJ/mol